Relaxed molecules, calculated positions (Å). Atoms in no particular order

26
C10H11NO4
H -0.722 2.425 -2.359
C -0.568 0.447 3.827
C -0.525 1.401 -2.081
C -1.376 0.397 -2.512
C 1.673 -0.615 1.367
O 2.767 -0.888 2.133
O 0.369 -0.469 3.285
H -0.605 0.267 4.896
H -0.414 -0.173 1.349
C 0.480 -0.380 1.919
C 0.808 -0.283 -0.960
H 2.809 0.042 -0.277
H -1.558 0.283 3.397
H 2.341 -1.644 -0.349
H -0.260 1.477 3.636
H -1.859 -1.685 -2.552
H 2.476 -0.868 3.053
C 0.568 1.049 -1.301
O -2.685 1.936 -3.622
C -0.073 -1.266 -1.412
H 0.105 -2.299 -1.151
N -2.533 0.756 -3.343
H 1.245 1.817 -0.952
C 1.980 -0.646 -0.096
C -1.172 -0.936 -2.192
O -3.274 -0.146 -3.702

SMILES: CO/C=C(\O)Cc1ccc([N+](=O)[O-])cc1

---

28
C14H10N2O2
C 0.313 -0.513 -0.476
C -1.980 -0.469 -4.025
H 0.839 0.075 2.856
H -0.589 -2.424 -0.116
O 1.528 2.762 2.156
C 0.645 0.497 1.866
C -1.278 -1.574 -1.955
C 1.104 -0.535 0.811
C -2.441 -1.047 2.452
H 3.576 1.673 0.902
C 0.385 0.573 -1.353
C -0.524 -1.581 -0.790
N -2.611 -0.458 -4.997
H 1.098 -1.547 1.208
C 2.553 -0.133 0.532
H 1.033 1.411 -1.134
H -0.309 1.435 -3.193
H -1.923 -2.405 -2.198
H -3.096 -1.843 2.707
H -0.921 1.782 2.537
C 1.634 1.643 1.726
N 2.724 1.149 1.031
C -1.202 -0.483 -2.820
C -0.806 0.962 1.828
C -0.367 0.593 -2.517
H -1.053 1.356 0.841
O 3.392 -0.771 -0.044
C -1.720 -0.126 2.166

SMILES: C#CC[C@@H]1C(=O)NC(=O)[C@@H]1c1ccc(C#N)cc1

---

25
C8H13F2NO
C -1.481 0.300 -0.770
H -0.245 0.015 -3.065
H 0.923 0.739 1.450
H -2.151 1.030 -0.324
H 0.213 -3.657 0.304
H -0.743 1.322 1.410
C -0.668 -1.825 -0.178
H 1.586 2.869 -1.646
H 0.571 2.464 1.676
C -0.507 -2.678 2.136
C 0.320 0.648 -2.398
F 0.686 -2.694 2.802
O -1.325 -0.715 0.230
F -1.202 -3.763 2.586
H 1.955 3.136 0.059
C -0.284 -2.775 0.676
C 0.277 1.567 1.135
H 1.252 1.046 -2.763
H -1.046 -1.783 2.435
C -0.182 0.935 -1.181
H -0.473 -1.902 -1.240
N 0.380 1.839 -0.291
C 1.663 2.388 -0.673
H -1.962 -0.129 -1.648
H 2.446 1.622 -0.725

SMILES: C=C(CO/C=C\C(F)F)N(C)C

---

34
C14H18NP
H 0.266 0.184 5.017
H -0.320 -0.548 -1.620
H 1.471 2.074 6.021
C -1.172 -1.863 -3.000
H 2.245 3.638 2.111
C 0.700 0.939 4.373
H 0.051 0.028 0.382
H -2.034 -0.442 -6.360
C 1.133 1.812 2.191
H 2.726 4.866 4.125
C 1.940 2.995 4.139
C 1.809 2.881 2.751
C -2.218 -0.817 -5.353
C 1.376 2.007 4.945
H -2.717 -1.784 -5.423
H -1.463 -2.432 1.509
C -0.156 -0.335 2.445
C -0.351 -0.628 1.143
H 1.048 1.760 1.113
H 2.432 4.262 5.647
H -1.889 -3.079 -0.730
C -0.895 -1.457 -1.747
C -1.079 -1.799 0.717
C 0.126 -2.318 -5.415
H -2.872 -0.114 -4.842
H -0.569 -1.017 3.182
C 0.561 0.812 2.987
P -0.618 -0.937 -4.452
H 0.367 -1.967 -6.418
N 2.676 4.040 4.697
C -1.323 -2.171 -0.561
H -1.749 -2.776 -3.143
H -0.552 -3.170 -5.493
H 1.048 -2.641 -4.936

SMILES: CP(C)/C=C/C=C\C=C\c1ccc(N)cc1